**Calculated isomers (isolated molecules, 298.15 K)**

C6H10O3S (±0.5 kcal/mol)

| isomer | enthalpy above the lowest of these (kcal/mol) |
| --- | --- |
| C1OC[C@@H]2OCSC[C@H]2O1 | 13.8 |
| COC(=O)[C@@H]1CCOCS1 | 0.0 |

C6H11NO (±0.18 kcal/mol)

| isomer | enthalpy above the lowest of these (kcal/mol) |
| --- | --- |
| CC[N@@]1C[C@H]1C(C)=O | 2.4 |
| CC[N@@]1C[C@@H]1C(C)=O | 0.0 |

C7H12Si (±0.4 kcal/mol)

| isomer | enthalpy above the lowest of these (kcal/mol) |
| --- | --- |
| C#CCC[SiH2]C(=C)C | 28.7 |
| C=C(C)CC=C=C[SiH3] | 28.3 |
| [SiH3]C=C=CC1CCC1 | 35.4 |
| C#C[C@@H]1CC[C@@H]([SiH3])C1 | 22.3 |
| C=CCC=C=CC[SiH3] | 34.5 |
| C[C@H]1C=C[C@@H]([SiH3])C=C1 | 0.0 |